**Heats of reaction, computed (isolated molecules, 298.15 K, ±0.5 kcal/mol)**

| reaction | heat of reaction (kcal/mol) |
| --- | --- |
| O=C(O)CC(=O)F -> CC(=O)F + O=C=O | -12.4 |
| O=C(O)CC(=O)F + ClCl -> O=C(O)C(Cl)C(=O)F + Cl | -19.9 |
| O=C(O)CC(=O)F + C -> CC(=O)F + CC(=O)O | -3.3 |
| O=C(O)CC(=O)F + CO -> COC(=O)CC(=O)F + O | -5.5 |
| O=C(O)C[SiH3] + CO -> COC(=O)C[SiH3] + O | -5.7 |
| O=C(O)C[SiH3] + CN -> CNC(=O)C[SiH3] + O | -6.9 |
| O=C(O)C[SiH3] + C -> CC(=O)O + C[SiH3] | 0.1 |
| O=C(O)C[SiH3] -> C[SiH3] + O=C=O | -9.0 |
| O=C(S)CBr + C -> CCBr + O=CS | 5.2 |
| O=C(S)CBr + C -> CBr + CC(=O)S | -0.6 |
| O=C(S)CBr + ClCl -> O=C(S)C(Cl)Br + Cl | -23.5 |
| O=C(S)CBr + Cl -> O=C(S)CCl + Br | 1.9 |
| O=C(S)CC(F)F + C -> CCC(F)F + O=CS | 6.8 |
| O=C(S)CC(F)F + ClCl -> O=C(S)CC(F)(F)Cl + Cl | -27.2 |
| O=C(S)CC(F)F + ClCl -> O=C(S)C(Cl)C(F)F + Cl | -22.7 |
| O=C(S)CC(F)F + C -> CCC(=O)S + FCF | 6.2 |
| O=C(S)CC1CO1 + C -> CC(=O)S + CC1CO1 | 1.2 |
| O=C(S)CC1CO1 + ClCl -> O=C(S)CC1OC1Cl + Cl | -30.4 |
| O=C(S)CC1CO1 + O -> O=C(S)CC(O)CO | -24.8 |
| O=C(S)CC1CO1 + ClCl -> O=C(S)CC1(Cl)CO1 + Cl | -30.3 |
| O=C(S)Cc1cccs1 + O[N+](=O)[O-] -> O=C(S)Cc1sccc1[N+](=O)[O-] + O | -29.2 |
| O=C(S)Cc1cccs1 + ClCl -> O=C(S)C(Cl)c1cccs1 + Cl | -25.4 |
| O=C(S)Cc1cccs1 + O[N+](=O)[O-] -> O=C(S)Cc1cc([N+](=O)[O-])cs1 + O | -28.7 |
| O=C(S)Cc1cccs1 + C -> CC(=O)S + Cc1cccs1 | 1.0 |
| O=C([SiH3])C[SiH3] + O -> OC(O)([SiH3])C[SiH3] | -4.5 |
| O=C([SiH3])C[SiH3] + C#N -> N#CC(O)([SiH3])C[SiH3] | -11.8 |
| O=C([SiH3])C[SiH3] + CN -> CN=C([SiH3])C[SiH3] + O | -4.4 |
| O=C([SiH3])C[SiH3] + [H][H] -> OC([SiH3])C[SiH3] | -14.9 |
| O=CC(=O)CCl + C -> CC(=O)C=O + CCl | -1.2 |
| O=CC(=O)CCl + CN -> CN=CC(=O)CCl + O | -10.1 |
| O=CC(=O)CCl + C -> C=O + CC(=O)CCl | 2.7 |
| O=CC(=O)CCl + [H][H] -> O=C(CO)CCl | -24.9 |